## Calculated heats of reaction (gas phase, 298.15 K, ±0.03 eV)

{"reaction": "O=[N+]([O-])c1cc(Br)on1 + Cl ⇌ O=[N+]([O-])c1cc(Cl)on1 + Br", "heat_of_reaction_ev": 0.036, "delta_g_ev": 0.036, "log10_k": -0.6}
{"reaction": "O=[N+]([O-])c1cc(Br)on1 + 3 [H][H] ⇌ Nc1cc(Br)on1 + 2 O", "heat_of_reaction_ev": -5.267, "delta_g_ev": -5.119, "log10_k": 86.5}
{"reaction": "O=[N+]([O-])c1cc(Br)on1 + ClCl ⇌ O=[N+]([O-])c1noc(Br)c1Cl + Cl", "heat_of_reaction_ev": -0.892, "delta_g_ev": -0.870, "log10_k": 14.7}
{"reaction": "O=[N+]([O-])c1cc(Br)on1 + O[N+](=O)[O-] ⇌ O=[N+]([O-])c1noc(Br)c1[N+](=O)[O-] + O", "heat_of_reaction_ev": -0.622, "delta_g_ev": -0.566, "log10_k": 9.6}
{"reaction": "O=[N+]([O-])c1cc(Cl)no1 + 3 [H][H] ⇌ Nc1cc(Cl)no1 + 2 O", "heat_of_reaction_ev": -5.359, "delta_g_ev": -5.215, "log10_k": 88.1}
{"reaction": "O=[N+]([O-])c1cc(Cl)no1 + ClCl ⇌ O=[N+]([O-])c1onc(Cl)c1Cl + Cl", "heat_of_reaction_ev": -0.927, "delta_g_ev": -0.904, "log10_k": 15.3}
{"reaction": "O=[N+]([O-])c1cc(Cl)no1 + O[N+](=O)[O-] ⇌ O=[N+]([O-])c1onc(Cl)c1[N+](=O)[O-] + O", "heat_of_reaction_ev": -0.524, "delta_g_ev": -0.466, "log10_k": 7.9}
{"reaction": "O=[N+]([O-])c1cc(S)on1 + 3 [H][H] ⇌ Nc1cc(S)on1 + 2 O", "heat_of_reaction_ev": -5.229, "delta_g_ev": -5.080, "log10_k": 85.9}
{"reaction": "O=[N+]([O-])c1cc(S)on1 + O[N+](=O)[O-] ⇌ O=[N+]([O-])c1noc(S)c1[N+](=O)[O-] + O", "heat_of_reaction_ev": -0.828, "delta_g_ev": -0.720, "log10_k": 12.2}
{"reaction": "O=[N+]([O-])c1cc(S)on1 + ClCl ⇌ O=[N+]([O-])c1noc(S)c1Cl + Cl", "heat_of_reaction_ev": -0.930, "delta_g_ev": -0.879, "log10_k": 14.9}
{"reaction": "O=[N+]([O-])c1ccc(-c2ccon2)cc1 + ClCl ⇌ O=[N+]([O-])c1ccc(-c2cc(Cl)on2)cc1 + Cl", "heat_of_reaction_ev": -1.113, "delta_g_ev": -1.086, "log10_k": 18.4}
{"reaction": "O=[N+]([O-])c1ccc(-c2ccon2)cc1 + 3 [H][H] ⇌ Nc1ccc(-c2ccon2)cc1 + 2 O", "heat_of_reaction_ev": -4.791, "delta_g_ev": -4.650, "log10_k": 78.6}
{"reaction": "O=[N+]([O-])c1ccc(-c2ccon2)cc1 + ClCl ⇌ O=[N+]([O-])c1ccc(-c2ccon2)cc1Cl + Cl", "heat_of_reaction_ev": -0.952, "delta_g_ev": -0.929, "log10_k": 15.7}
{"reaction": "O=[N+]([O-])c1ccc(-c2ccon2)cc1 + O[N+](=O)[O-] ⇌ O=[N+]([O-])c1ccc(-c2cc([N+](=O)[O-])on2)cc1 + O", "heat_of_reaction_ev": -0.861, "delta_g_ev": -0.798, "log10_k": 13.5}